Vibrations, calculated (gas phase, harmonic):

C[S@](=O)[C@@H](N)Cc1ccc(N)cc1, C9H14N2OS:

Harmonic vibrations (cm^-1): 41, 51, 67, 96, 150, 192, 222, 252, 284, 289, 308, 323, 344, 353, 403, 413, 418, 466, 515, 561, 612, 625, 653, 700, 732, 798, 834, 836, 862, 902, 941, 952, 954, 973, 981, 1001, 1034, 1077, 1091, 1136, 1147, 1178, 1200, 1228, 1242, 1287, 1308, 1331, 1338, 1356, 1369, 1408, 1453, 1471, 1473, 1486, 1561, 1632, 1658, 1674, 1676, 3032, 3043, 3047, 3085, 3148, 3161, 3164, 3169, 3181, 3185, 3469, 3555, 3568, 3670
Zero-point energy: 588.5 kJ/mol
Entropy at 298.15 K (vibrations below 60 cm^-1 counted as 60): 482.9 J/(mol K)
Rotational constants (GHz): 1.474, 0.398, 0.359

C[S@](=O)[C@H](N)Cc1cccs1, C7H11NOS2:

Harmonic vibrations (cm^-1): 39, 59, 72, 118, 174, 204, 242, 260, 272, 307, 338, 364, 401, 481, 523, 570, 622, 663, 702, 710, 746, 764, 790, 862, 871, 906, 926, 942, 954, 979, 1061, 1094, 1096, 1125, 1146, 1200, 1235, 1258, 1310, 1328, 1365, 1392, 1400, 1454, 1472, 1476, 1480, 1576, 1657, 3042, 3056, 3066, 3120, 3146, 3157, 3207, 3224, 3254, 3510, 3612
Zero-point energy: 456.8 kJ/mol
Entropy at 298.15 K (vibrations below 60 cm^-1 counted as 60): 453.5 J/(mol K)
Rotational constants (GHz): 1.658, 0.549, 0.474

C[S@](=O)[C@H](N)Cc1ccncc1, C8H12N2OS:

Harmonic vibrations (cm^-1): 46, 61, 75, 107, 177, 204, 235, 262, 269, 310, 344, 372, 389, 405, 481, 502, 620, 678, 695, 704, 764, 789, 813, 864, 902, 910, 943, 967, 982, 988, 1007, 1010, 1095, 1096, 1107, 1130, 1163, 1226, 1238, 1245, 1251, 1290, 1328, 1369, 1376, 1394, 1448, 1454, 1476, 1483, 1531, 1608, 1648, 1656, 3042, 3058, 3067, 3121, 3148, 3158, 3170, 3174, 3190, 3192, 3513, 3614
Zero-point energy: 514.0 kJ/mol
Entropy at 298.15 K (vibrations below 60 cm^-1 counted as 60): 456.2 J/(mol K)
Rotational constants (GHz): 1.627, 0.528, 0.462

C[S@](=O)[C@@H](N)Cc1ccncc1, C8H12N2OS:

Harmonic vibrations (cm^-1): 27, 35, 62, 100, 178, 200, 225, 249, 295, 321, 345, 374, 385, 418, 495, 536, 588, 616, 678, 706, 756, 816, 856, 866, 888, 926, 946, 969, 981, 995, 1005, 1009, 1088, 1092, 1098, 1132, 1167, 1189, 1238, 1246, 1265, 1289, 1327, 1354, 1376, 1398, 1446, 1452, 1478, 1492, 1532, 1611, 1649, 1666, 3042, 3049, 3072, 3105, 3146, 3157, 3167, 3172, 3184, 3191, 3471, 3588
Zero-point energy: 513.1 kJ/mol
Entropy at 298.15 K (vibrations below 60 cm^-1 counted as 60): 458.6 J/(mol K)
Rotational constants (GHz): 1.603, 0.487, 0.452